**Calculated reaction enthalpies from bond strengths (gas phase, 298.15 K, bond dissociation enthalpies in kJ/mol, ±2 kJ/mol)**

(4-methoxyphenyl)oxirane (COc1ccc(C2CO2)cc1) + ammonia (N) → methylamine (CN) + Oc1ccc(C2CO2)cc1; broken C-O in (4-methoxyphenyl)oxirane (COc1ccc(C2CO2)cc1) 268, N-H in ammonia (N) 449; formed C-N in methylamine (CN) 352, O-H in Oc1ccc(C2CO2)cc1 363; ΔH 717 - 715 = 2 kJ/mol